Enthalpies of isomers, computed (isolated molecules, 298.15 K, from a machine-learned potential, ±0.4 kcal/mol)

C6H7ClN2:

isomer: relative enthalpy (kcal/mol)
CC#C[C@@](N)(C#N)CCl: 0.8
C#CC[C@@](N)(C#N)CCl: 0.0

C5H4F4O:

FCC=C=COC(F)(F)F: 22.6
C=C(F)/C=C/OC(F)(F)F: 0.0
C#CC[C@@H](F)OC(F)(F)F: 11.8